# Conformers, calculated (gas phase, atoms numbered as in the SMILES, hydrogens last, from a machine-learned potential, ±0.4 kJ/mol)

## C[C@@H](N)O[C@H]1CC[C@H](CC(=O)c2cncnn2)CC1

conformer: shape, ΔE (kJ/mol)
1: C1-C2-N3-H24 64°; C1-C2-O4-C5 164°; C2-O4-C5-C6 155°; C7-C8-C9-C10 176°; C8-C9-C10-O11 104°; O4 on C5 equatorial; C9 on C8 equatorial, 0.00
2: C1-C2-N3-H24 60°; C1-C2-O4-C5 110°; C2-O4-C5-C6 167°; C7-C8-C9-C10 71°; C8-C9-C10-O11 7°; O4 on C5 equatorial; C9 on C8 equatorial, 4.19
3: C1-C2-N3-H24 60°; C1-C2-O4-C5 114°; C2-O4-C5-C6 166°; C7-C8-C9-C10 62°; C8-C9-C10-O11 73°; O4 on C5 equatorial; C9 on C8 equatorial, 6.13
4: C1-C2-N3-H24 46°; C1-C2-O4-C5 172°; C2-O4-C5-C6 113°; C7-C8-C9-C10 61°; C8-C9-C10-O11 72°; O4 on C5 equatorial; C9 on C8 equatorial, 8.23
5: C1-C2-N3-H24 179°; C1-C2-O4-C5 141°; C2-O4-C5-C6 -72°; C7-C8-C9-C10 167°; C8-C9-C10-O11 -8°; O4 on C5 equatorial; C9 on C8 equatorial, 9.96

## C[C@@H](N)OC1CCOCC1

1: C1-C2-N3-H15 -177°; C1-C2-O4-C5 161°; C2-O4-C5-C6 156°; O4 on C5 axial, 0.00
2: C1-C2-N3-H15 59°; C1-C2-O4-C5 86°; C2-O4-C5-C6 -156°; O4 on C5 equatorial, 1.85
3: C1-C2-N3-H15 177°; C1-C2-O4-C5 85°; C2-O4-C5-C6 86°; O4 on C5 axial, 2.33
4: C1-C2-N3-H15 -74°; C1-C2-O4-C5 166°; C2-O4-C5-C6 -86°; O4 on C5 equatorial, 3.81
5: C1-C2-N3-H15 59°; C1-C2-O4-C5 114°; C2-O4-C5-C6 -72°; O4 on C5 equatorial, 4.08

## C[C@@H](N)Oc1cc(CCO)n[nH]1

1: C1-C2-N3-H17 178°; C1-C2-O4-C5 169°; C2-O4-C5-C6 -12°; C6-C7-C8-C9 -163°; C7-C8-C9-O10 -66°; hydrogen bond O10-H···N11 2.07 Å, 0.00
2: C1-C2-N3-H17 178°; C1-C2-O4-C5 79°; C2-O4-C5-C6 0°; C6-C7-C8-C9 163°; C7-C8-C9-O10 65°; hydrogen bond O10-H···N11 2.06 Å, 3.85
3: C1-C2-N3-H17 -76°; C1-C2-O4-C5 164°; C2-O4-C5-C6 -138°; C6-C7-C8-C9 -163°; C7-C8-C9-O10 -65°; hydrogen bond O10-H···N11 2.05 Å; hydrogen bond N12-H···N3 2.23 Å, 10.16
4: C1-C2-N3-H17 178°; C1-C2-O4-C5 169°; C2-O4-C5-C6 -9°; C6-C7-C8-C9 66°; C7-C8-C9-O10 -68°, 10.75
5: C1-C2-N3-H17 57°; C1-C2-O4-C5 169°; C2-O4-C5-C6 -11°; C6-C7-C8-C9 -63°; C7-C8-C9-O10 69°, 11.08

## C[C@@H](N)Oc1ccnnc1

1: C1-C2-N3-H15 55°; C1-C2-O4-C5 166°; C2-O4-C5-C6 -5°, 0.00
2: C1-C2-N3-H15 178°; C1-C2-O4-C5 81°; C2-O4-C5-C6 -1°, 1.69
3: C1-C2-N3-H15 179°; C1-C2-O4-C5 166°; C2-O4-C5-C6 177°, 1.70
4: C1-C2-N3-H15 -77°; C1-C2-O4-C5 165°; C2-O4-C5-C6 4°, 9.21
5: C1-C2-N3-H15 -83°; C1-C2-O4-C5 166°; C2-O4-C5-C6 -178°, 11.33

## C[C@@H](N)Sc1nc([N+](=O)[O-])cn1C

1: C1-C2-N3-H18 -177°; C1-C2-S4-C5 173°; C2-S4-C5-N6 6°; N6-C7-N8-O9 -178°; hydrogen bond N3-H···N6 2.25 Å, 0.00
2: C1-C2-N3-H18 -177°; C1-C2-S4-C5 -65°; C2-S4-C5-N6 -18°; N6-C7-N8-O9 0°; hydrogen bond N3-H···N6 2.26 Å, 5.06
3: C1-C2-N3-H18 56°; C1-C2-S4-C5 74°; C2-S4-C5-N6 5°; N6-C7-N8-O9 -1°, 10.95
4: C1-C2-N3-H18 56°; C1-C2-S4-C5 77°; C2-S4-C5-N6 -3°; N6-C7-N8-O9 179°, 11.02
5: C1-C2-N3-H18 -164°; C1-C2-S4-C5 172°; C2-S4-C5-N6 2°; N6-C7-N8-O9 1°, 11.71

## C[C@@H](N)[Si@](C)(C/C=N/O)c1cc(Cc2ccsc2)c2cnoc2n1

1: C1-C2-N3-H29 54°; C1-C2-Si4-C5 45°; C2-Si4-C6-C7 172°; Si4-C6-C7-N8 105°; C7-N8-O9-H37 175°, 0.00
2: C1-C2-N3-H29 -65°; C1-C2-Si4-C5 -68°; C2-Si4-C6-C7 173°; Si4-C6-C7-N8 97°; C7-N8-O9-H37 179°, 0.13
3: C1-C2-N3-H29 -62°; C1-C2-Si4-C5 162°; C2-Si4-C6-C7 -171°; Si4-C6-C7-N8 -96°; C7-N8-O9-H37 177°, 3.60
4: C1-C2-N3-H29 -53°; C1-C2-Si4-C5 56°; C2-Si4-C6-C7 -66°; Si4-C6-C7-N8 105°; C7-N8-O9-H37 -175°, 5.00
5: C1-C2-N3-H29 55°; C1-C2-Si4-C5 164°; C2-Si4-C6-C7 -169°; Si4-C6-C7-N8 -95°; C7-N8-O9-H37 176°, 5.61